**Electron affinities of radicals, calculated (isolated molecules, 298.15 K, ±1.9 kJ/mol)**

radical,anion,electron affinity (kJ/mol)
CC(=O)O[CH]C(N)=O,CC(=O)O[CH-]C(N)=O,161.4
[CH2]C(=O)OCC(N)=O,[CH2-]C(=O)OCC(N)=O,227.3
CC(=O)OCC([NH])=O,CC(=O)OCC([NH-])=O,302.9